## Calculated reaction thermochemistry (isolated molecules, 298.15 K, ±0.6 kcal/mol)

reaction: type | reaction enthalpy (kcal/mol)
ON=CC1CCC(C(F)F)C1 + chlorine (ClCl) → ON=CC1CC(C(F)F)CC1Cl + hydrogen chloride (Cl): chlorination of a saturated carbon | -30.7
ON=CC1CCC(C(F)F)C1 + methane (C) → CC1CCC(C=NO)C1 + FCF: exchange of groups with methane | 9.9
ON=CC1CCC(S)O1 + chlorine (ClCl) → ON=CC1(Cl)CCC(S)O1 + hydrogen chloride (Cl): chlorination of a saturated carbon | -32.6
ON=CC1CCC(S)O1 + methane (C) → C=NO + CC1CCC(S)O1: exchange of groups with methane | 5.0
ON=CC1CCC2CC12 + hydrogen ([H][H]) → ONCC1CCC2CC12: hydrogenation of the C=N bond | -13.5
ON=CC1CCC2CC12 + hydrogen ([H][H]) → ON=CC1CCCCC1: opening of the three-membered ring with hydrogen | -37.9